**Conformers (calculated, gas phase, atoms numbered as in the SMILES, hydrogens last, ±0.4 kJ/mol)**

**CO[C@H]1C[C@H]([N+](=O)[O-])[C@H]1SC**

conformer	shape	ΔE (kJ/mol)
1	C1-O2-C3-C4 175°; C4-C5-N6-O7 142°; C5-C9-S10-C11 -78°	0.0
2	C1-O2-C3-C4 175°; C4-C5-N6-O7 -51°; C5-C9-S10-C11 49°	3.4
3	C1-O2-C3-C4 170°; C4-C5-N6-O7 -47°; C5-C9-S10-C11 42°	3.9
4	C1-O2-C3-C4 83°; C4-C5-N6-O7 135°; C5-C9-S10-C11 -80°	4.1
5	C1-O2-C3-C4 76°; C4-C5-N6-O7 -30°; C5-C9-S10-C11 -76°	5.6

**CO[C@H]1C[C@H]([N+](=O)[O-])[C@@H]1SC**

conformer	shape	ΔE (kJ/mol)
1	C1-O2-C3-C4 179°; C4-C5-N6-O7 -19°; C5-C9-S10-C11 76°	0.0
2	C1-O2-C3-C4 80°; C4-C5-N6-O7 -19°; C5-C9-S10-C11 77°	3.1
3	C1-O2-C3-C4 177°; C4-C5-N6-O7 -28°; C5-C9-S10-C11 -88°	6.2
4	C1-O2-C3-C4 76°; C4-C5-N6-O7 -17°; C5-C9-S10-C11 -175°	9.8

**CO[C@H]1C[C@@H]([N+](=O)[O-])[C@@H]1SC**

conformer	shape	ΔE (kJ/mol)
1	C1-O2-C3-C4 -178°; C4-C5-N6-O7 124°; C5-C9-S10-C11 82°	0.0
2	C1-O2-C3-C4 178°; C4-C5-N6-O7 53°; C5-C9-S10-C11 -59°	2.3
3	C1-O2-C3-C4 77°; C4-C5-N6-O7 -53°; C5-C9-S10-C11 87°	3.2
4	C1-O2-C3-C4 77°; C4-C5-N6-O7 51°; C5-C9-S10-C11 -53°	4.6
5	C1-O2-C3-C4 -65°; C4-C5-N6-O7 -133°; C5-C9-S10-C11 75°	5.6